**Effects of one substituent (computed, isolated molecules, 298.15 K, ±0.5 kcal/mol)**

**Bond dissociation enthalpy**

substituent	molecule	product	bond dissociation enthalpy (kcal/mol)
bromo	NC(CBr)Cc1ccccc1	N[C](CBr)Cc1ccccc1 + [H]	84.3
vinyl	C=CCC(N)Cc1ccccc1	C=CC[C](N)Cc1ccccc1 + [H]	91.2
hydroxymethyl	NC(CCO)Cc1ccccc1	N[C](CCO)Cc1ccccc1 + [H]	91.2
2-furyl	NC(Cc1ccccc1)Cc1ccco1	N[C](Cc1ccccc1)Cc1ccco1 + [H]	91.4
chloromethyl	NC(CCCl)Cc1ccccc1	N[C](CCCl)Cc1ccccc1 + [H]	92.0

substituent	molecule	product	bond dissociation enthalpy (kcal/mol)
trimethylsilyl	C=CCCC(CN)[Si](C)(C)C	[CH2]C(CCC=C)[Si](C)(C)C + [NH2]	82.8
trifluoromethyl	C=CCCC(CN)C(F)(F)F	[CH2]C(CCC=C)C(F)(F)F + [NH2]	85.0
H	C=CCCCCN	[CH2]CCCC=C + [NH2]	85.3
aminomethyl	C=CCCC(CN)CN	[CH2]C(CN)CCC=C + [NH2]	85.5
vinyl	C=CCCC(C=C)CN	[CH2]C(C=C)CCC=C + [NH2]	86.7

**Deprotonation enthalpy**

substituent	molecule	product	deprotonation enthalpy (kcal/mol)
cyano	C=CCC(C#N)OC(C)=O	C=CCC(C#N)OC([CH2-])=O	358.0
4-aminophenyl	C=CCC(OC(C)=O)c1ccc(N)cc1	C=CCC(OC([CH2-])=O)c1ccc(N)cc1	368.1
vinyl	C=CCC(C=C)OC(C)=O	C=CCC(C=C)OC([CH2-])=O	368.5
ethyl	C=CCC(CC)OC(C)=O	C=CCC(CC)OC([CH2-])=O	369.8
H	C=CCCOC(C)=O	C=CCCOC([CH2-])=O	370.4